Computed dissociation curves (isolated molecules, molecules kept rigid in the shapes that they have in contact, zero with the same shapes far apart, from a machine-learned potential, ±0.004 eV):

**C=C(C)CC[SiH3] and CC#N, Si···C**

| distance (Å) | energy (eV) |
| --- | --- |
| 3.58 | -0.090 |
| 3.78 | -0.141 |
| 3.98 | -0.152 |
| 4.18 | -0.145 |
| 4.38 | -0.131 |
| 4.68 | -0.107 |
| 4.98 | -0.086 |
| 5.48 | -0.059 |
| 5.98 | -0.041 |
| 6.98 | -0.021 |
| 7.98 | -0.011 |
| 9.98 | -0.004 |

**c1ccccc1 and C=CC=O, C···C**

| distance (Å) | energy (eV) |
| --- | --- |
| 3.00 | -0.069 |
| 3.20 | -0.136 |
| 3.40 | -0.151 |
| 3.60 | -0.143 |
| 3.80 | -0.125 |
| 4.10 | -0.096 |
| 4.40 | -0.071 |
| 4.90 | -0.042 |
| 5.40 | -0.025 |
| 6.40 | -0.010 |
| 7.40 | -0.005 |
| 9.40 | -0.001 |

**c1ccccc1 and O=S=O, C···S**

| distance (Å) | energy (eV) |
| --- | --- |
| 2.93 | -0.110 |
| 3.13 | -0.171 |
| 3.33 | -0.185 |
| 3.53 | -0.175 |
| 3.73 | -0.156 |
| 4.03 | -0.124 |
| 4.33 | -0.095 |
| 4.83 | -0.061 |
| 5.33 | -0.038 |
| 6.33 | -0.018 |
| 7.33 | -0.009 |
| 9.33 | -0.003 |